# Conformers (computed, isolated molecules, atoms numbered as in the SMILES, hydrogens last, ±0.1 kcal/mol)

## NCC/C=C\CC(N)=O

{"conformer": "1", "shape": "H10-N1-C2-C3 -171°; N1-C2-C3-C4 73°; C2-C3-C4-C5 -106°; C4-C5-C6-C7 118°; C5-C6-C7-N8 -63°; hydrogen bond N8-H···N1 2.10 Å", "relative_energy_kcal_per_mol": 0.00}
{"conformer": "2", "shape": "H10-N1-C2-C3 -174°; N1-C2-C3-C4 -69°; C2-C3-C4-C5 92°; C4-C5-C6-C7 -117°; C5-C6-C7-N8 -152°; hydrogen bond N1-H···O9 2.25 Å", "relative_energy_kcal_per_mol": 1.97}
{"conformer": "3", "shape": "H10-N1-C2-C3 -60°; N1-C2-C3-C4 -64°; C2-C3-C4-C5 116°; C4-C5-C6-C7 -73°; C5-C6-C7-N8 -65°", "relative_energy_kcal_per_mol": 3.00}
{"conformer": "4", "shape": "H10-N1-C2-C3 -65°; N1-C2-C3-C4 66°; C2-C3-C4-C5 -101°; C4-C5-C6-C7 -116°; C5-C6-C7-N8 105°", "relative_energy_kcal_per_mol": 3.66}

## C[C@H]([C@H]1C[C@H]2[C@@H]1SCC[C@H]2Cl)[C@@]12NCC[C@@H]1O[C@H]1SCC[C@@H]12

{"conformer": "1", "shape": "C1-C2-C3-C4 64°; C1-C2-C12-N13 -171°", "relative_energy_kcal_per_mol": 0.00}
{"conformer": "2", "shape": "C1-C2-C3-C4 -46°; C1-C2-C12-N13 65°", "relative_energy_kcal_per_mol": 0.17}
{"conformer": "3", "shape": "C1-C2-C3-C4 -60°; C1-C2-C12-N13 -69°; C4 on C5 equatorial; C3 on C6 axial; Cl11 on C10 axial", "relative_energy_kcal_per_mol": 0.69}
{"conformer": "4", "shape": "C1-C2-C3-C4 41°; C1-C2-C12-N13 -60°; C4 on C5 equatorial; C3 on C6 axial; Cl11 on C10 axial", "relative_energy_kcal_per_mol": 1.18}
{"conformer": "5", "shape": "C1-C2-C3-C4 60°; C1-C2-C12-N13 -176°; C4 on C5 axial; C3 on C6 axial; Cl11 on C10 equatorial", "relative_energy_kcal_per_mol": 1.23}

## C[C@H]([C@H]1C[C@H]2[C@@H]1SCC[C@@H]2Cl)[C@]12NCC[C@@H]1O[C@@H]1SCC[C@@H]12

{"conformer": "1", "shape": "C1-C2-C3-C4 -23°; C1-C2-C12-N13 -59°; C4 on C5 axial; C3 on C6 axial; Cl11 on C10 equatorial", "relative_energy_kcal_per_mol": 0.00}
{"conformer": "2", "shape": "C1-C2-C3-C4 -22°; C1-C2-C12-N13 -58°; C4 on C5 axial; C3 on C6 axial; Cl11 on C10 equatorial", "relative_energy_kcal_per_mol": 0.31}
{"conformer": "3", "shape": "C1-C2-C3-C4 -40°; C1-C2-C12-N13 82°", "relative_energy_kcal_per_mol": 4.44}
{"conformer": "4", "shape": "C1-C2-C3-C4 -25°; C1-C2-C12-N13 -58°", "relative_energy_kcal_per_mol": 4.93}

## CC(C)[SiH2]OCC#N

{"conformer": "1", "shape": "C1-C2-Si4-O5 -53°; C2-Si4-O5-C6 -78°; Si4-O5-C6-C7 75°", "relative_energy_kcal_per_mol": 0.00}
{"conformer": "2", "shape": "C1-C2-Si4-O5 -177°; C2-Si4-O5-C6 -167°; Si4-O5-C6-C7 -72°", "relative_energy_kcal_per_mol": 0.52}
{"conformer": "3", "shape": "C1-C2-Si4-O5 -179°; C2-Si4-O5-C6 176°; Si4-O5-C6-C7 76°", "relative_energy_kcal_per_mol": 0.52}
{"conformer": "4", "shape": "C1-C2-Si4-O5 -59°; C2-Si4-O5-C6 109°; Si4-O5-C6-C7 -98°", "relative_energy_kcal_per_mol": 0.74}

## N[C@H]1NC(=O)[C@H]1C(F)(F)F

{"conformer": "1", "shape": "H11-N1-C2-N3 -63°; C4-C6-C7-F8 164°", "relative_energy_kcal_per_mol": 0.00}
{"conformer": "2", "shape": "H11-N1-C2-N3 -43°; C4-C6-C7-F8 -70°", "relative_energy_kcal_per_mol": 0.66}
{"conformer": "3", "shape": "H11-N1-C2-N3 81°; C4-C6-C7-F8 -83°", "relative_energy_kcal_per_mol": 4.14}

## O=C(O)Cc1ccc(-c2ccncc2)[nH]1

{"conformer": "1", "shape": "O1-C2-O3-H16 1°; O1-C2-C4-C5 35°; C2-C4-C5-C6 146°; C7-C8-C9-C10 -12°; hydrogen bond N15-H···O1 2.13 Å", "relative_energy_kcal_per_mol": 0.00}
{"conformer": "2", "shape": "O1-C2-O3-H16 -1°; O1-C2-C4-C5 116°; C2-C4-C5-C6 -123°; C7-C8-C9-C10 17°", "relative_energy_kcal_per_mol": 1.52}
{"conformer": "3", "shape": "O1-C2-O3-H16 -1°; O1-C2-C4-C5 117°; C2-C4-C5-C6 -129°; C7-C8-C9-C10 162°", "relative_energy_kcal_per_mol": 1.65}